# Conformers (computed, gas phase, atoms numbered as in the SMILES, hydrogens last, machine-learned potential, ±0.004 eV)

## C[C@@H](Cl)NN[C@H](NN)[Si@@](C)(CC(F)(F)F)[C@@H]1CCCCSC1

conformer	shape	energy above the lowest (eV)
1	C1-C2-N4-N5 178°; C2-N4-N5-C6 -173°; N4-N5-C6-N7 -56°; N5-C6-N7-N8 133°; C6-N7-N8-H31 32°	0.000
2	C1-C2-N4-N5 177°; C2-N4-N5-C6 -159°; N4-N5-C6-N7 -72°; N5-C6-N7-N8 85°; C6-N7-N8-H31 -97°	0.019
3	C1-C2-N4-N5 -61°; C2-N4-N5-C6 155°; N4-N5-C6-N7 -72°; N5-C6-N7-N8 78°; C6-N7-N8-H31 -29°	0.072
4	C1-C2-N4-N5 177°; C2-N4-N5-C6 -167°; N4-N5-C6-N7 -147°; N5-C6-N7-N8 78°; C6-N7-N8-H31 -91°	0.077
5	C1-C2-N4-N5 178°; C2-N4-N5-C6 150°; N4-N5-C6-N7 -64°; N5-C6-N7-N8 -74°; C6-N7-N8-H31 59°	0.169

## c1ccc2c(/N=N/c3cc[nH]c3)cccc2c1

conformer	shape	energy above the lowest (eV)
1	C4-C5-N6-N7 -164°; N6-N7-C8-C9 1°	0.000
2	C4-C5-N6-N7 -164°; N6-N7-C8-C9 -177°	0.062

## CCCSCc1ccc(N)cc1

conformer	shape	energy above the lowest (eV)
1	C1-C2-C3-S4 179°; C2-C3-S4-C5 -69°; C3-S4-C5-C6 -54°; S4-C5-C6-C7 112°; C8-C9-N10-H24 -156°	0.000
2	C1-C2-C3-S4 64°; C2-C3-S4-C5 68°; C3-S4-C5-C6 55°; S4-C5-C6-C7 64°; C8-C9-N10-H24 -156°	0.010
3	C1-C2-C3-S4 -180°; C2-C3-S4-C5 -92°; C3-S4-C5-C6 58°; S4-C5-C6-C7 69°; C8-C9-N10-H24 157°	0.027
4	C1-C2-C3-S4 -179°; C2-C3-S4-C5 -180°; C3-S4-C5-C6 -60°; S4-C5-C6-C7 110°; C8-C9-N10-H24 27°	0.032
5	C1-C2-C3-S4 65°; C2-C3-S4-C5 177°; C3-S4-C5-C6 60°; S4-C5-C6-C7 63°; C8-C9-N10-H24 156°	0.044

## C#CCc1ccnc(O)n1

conformer	shape	energy above the lowest (eV)
1	C2-C3-C4-C5 0°; N7-C8-O9-H16 0°	0.000
2	C2-C3-C4-C5 1°; N7-C8-O9-H16 -180°	0.012

## C#C[C@@H](F)C[S@@](C)=O

conformer	shape	energy above the lowest (eV)
1	C2-C3-C5-S6 173°; C3-C5-S6-C7 -172°	0.000
2	C2-C3-C5-S6 173°; C3-C5-S6-C7 87°	0.045
3	C2-C3-C5-S6 92°; C3-C5-S6-C7 -70°	0.055
4	C2-C3-C5-S6 51°; C3-C5-S6-C7 57°	0.105
5	C2-C3-C5-S6 75°; C3-C5-S6-C7 175°	0.127

## C#C[C@@H](F)C[S@](C)=O

conformer	shape	energy above the lowest (eV)
1	C2-C3-C5-S6 160°; C3-C5-S6-C7 71°	0.000
2	C2-C3-C5-S6 68°; C3-C5-S6-C7 172°	0.029
3	C2-C3-C5-S6 -53°; C3-C5-S6-C7 -78°	0.080
4	C2-C3-C5-S6 -172°; C3-C5-S6-C7 -56°	0.108
5	C2-C3-C5-S6 69°; C3-C5-S6-C7 -98°	0.113